Computed enthalpies of isomers of C14H15N5O2 (isolated molecules, 298.15 K, ±0.3 kcal/mol)

| isomer | relative enthalpy (kcal/mol) |
| --- | --- |
| O=C(N[C@H]1CCC[C@@H]1/C=N/O)c1ncnc2cccnc12 | 0.0 |
| O=C(N[C@H]1CCC[C@H]1/C=N\O)c1ncnc2cccnc12 | 0.1 |
| O=C(N[C@H]1CCC[C@H]1/C=N/O)c1ncnc2cccnc12 | 0.6 |
| O=C(N[C@H]1CCC[C@@H]1/C=N\O)c1ncnc2cccnc12 | 0.8 |